**Calculated geometry (gas phase, Å, at the energy minimum)**

17
C4H11NS
S 1.8553 -1.1395 0.5424
H -0.3457 -2.1296 0.7184
N -0.1703 0.7991 0.3866
H 0.5896 1.6837 -1.3155
H 0.9414 0.4424 2.0911
H -2.2210 0.4722 -1.3643
H 1.8239 1.2035 0.7621
H 0.2356 -0.0246 -1.5299
H -1.8537 2.1876 -1.1714
H 0.4966 -2.0976 2.2901
H 0.9613 -3.2683 1.0455
C -0.1279 0.8993 -1.0654
H -0.9026 0.1619 0.6730
H -1.4726 1.3573 -2.6875
C 0.6135 -2.2531 1.2187
C -1.4989 1.2542 -1.6043
C 1.0754 0.4515 1.0105

Structure: CCNCSC